Relaxed molecules: calculated positions (Å); atoms in the order of the SMILES, hydrogens last

20
C4H9NO5S
C 0.48 2.64 0.56
O 1.34 2.17 -0.51
S 2.33 1.02 -0.16
O 2.98 1.28 1.07
O 3.04 0.76 -1.35
O 1.36 -0.18 0.14
C 0.61 -0.68 -1.01
N -0.38 -1.57 -0.54
C -1.54 -1.08 0.01
C -2.46 -2.12 0.61
O -1.80 0.10 0.00
H 1.08 2.85 1.44
H 0.02 3.54 0.18
H -0.28 1.88 0.77
H 1.30 -1.19 -1.67
H 0.14 0.16 -1.50
H -0.13 -2.53 -0.36
H -2.43 -2.01 1.69
H -3.47 -1.91 0.28
H -2.18 -3.13 0.34

Bonds of each atom but hydrogen, with their lengths:
C1: O2 1.45, H12 1.09, H13 1.08, H14 1.10
O2: C1 1.45, S3 1.56
S3: O2 1.56, O4 1.42, O5 1.41, O6 1.57
O4: S3 1.42
O5: S3 1.41
O6: S3 1.57, C7 1.46
C7: O6 1.46, N8 1.41, H15 1.08, H16 1.08
N8: C7 1.41, C9 1.37, H17 1.01
C9: N8 1.37, C10 1.51, O11 1.21
C10: C9 1.51, H18 1.09, H19 1.08, H20 1.08
O11: C9 1.21

Double bonds: S3=O4, S3=O5, C9=O11

SMILES: COS(=O)(=O)OCNC(C)=O


20
C5H10ClNO2S
C -2.48 -0.64 0.35
S -1.74 -0.20 -1.22
O -1.60 1.28 -1.24
C -0.08 -0.86 -0.87
N 0.53 -0.36 0.33
C 0.66 -1.21 1.39
O 0.23 -2.35 1.42
C 0.97 1.02 0.43
C 1.74 1.50 -0.77
Cl 3.16 0.47 -1.11
H -1.95 -0.12 1.15
H -2.42 -1.72 0.49
H -3.51 -0.31 0.31
H -0.17 -1.94 -0.78
H 0.51 -0.61 -1.75
H 1.20 -0.75 2.23
H 1.60 1.09 1.32
H 0.11 1.69 0.55
H 1.12 1.52 -1.66
H 2.11 2.51 -0.59

Bonds of each atom but hydrogen, with their lengths:
C1: S2 1.79, H11 1.09, H12 1.09, H13 1.08
S2: C1 1.79, O3 1.49, C4 1.82
O3: S2 1.49
C4: S2 1.82, N5 1.44, H14 1.09, H15 1.09
N5: C4 1.44, C6 1.36, C8 1.45
C6: N5 1.36, O7 1.22, H16 1.10
O7: C6 1.22
C8: N5 1.45, C9 1.50, H17 1.09, H18 1.10
C9: C8 1.50, Cl10 1.79, H19 1.08, H20 1.09
Cl10: C9 1.79

Double bonds: S2=O3, C6=O7

SMILES: C[S@@](=O)CN(C=O)CCCl


19
C7H7F3O2
C 0.69 -3.90 -0.26
C 0.40 -2.50 -0.58
C 0.17 -1.35 -0.83
C -0.11 0.06 -1.15
O -0.63 0.19 -2.47
C -1.14 0.62 -0.23
C -0.91 1.56 0.68
O 0.37 2.07 0.85
C 0.47 3.13 1.68
F -0.28 4.15 1.29
F 1.73 3.51 1.71
F 0.09 2.82 2.92
H 1.67 -4.18 -0.62
H -0.05 -4.55 -0.73
H 0.65 -4.06 0.81
H 0.81 0.63 -1.06
H -0.12 -0.38 -3.05
H -2.14 0.23 -0.31
H -1.66 1.95 1.35

Bonds of each atom but hydrogen, with their lengths:
C1: C2 1.47, H13 1.08, H14 1.09, H15 1.08
C2: C1 1.47, C3 1.20
C3: C2 1.20, C4 1.47
C4: C3 1.47, O5 1.42, C6 1.49, H16 1.09
O5: C4 1.42, H17 0.96
C6: C4 1.49, C7 1.33, H18 1.08
C7: C6 1.33, O8 1.39, H19 1.08
O8: C7 1.39, C9 1.35
C9: O8 1.35, F10 1.32, F11 1.32, F12 1.33
F10: C9 1.32
F11: C9 1.32
F12: C9 1.33

Double bond: C6=C7
Triple bond: C2#C3

C4 [C@@H]: H16, O5, C6 clockwise seen from C3
C6=C7 Z: C4 and O8 on the same side

SMILES: CC#C[C@@H](O)/C=C\OC(F)(F)F


18
C7H8O3
C -1.30 -2.22 2.47
O -0.78 -2.07 1.14
C -0.20 -0.89 0.90
O -0.12 0.00 1.71
C 0.36 -0.85 -0.51
C 0.51 0.53 -1.03
C 1.57 1.32 -1.30
C 1.04 2.56 -1.77
C -0.30 2.43 -1.75
O -0.65 1.19 -1.30
H -2.02 -1.43 2.68
H -1.78 -3.19 2.49
H -0.49 -2.17 3.19
H 1.34 -1.32 -0.48
H -0.27 -1.45 -1.15
H 2.61 1.05 -1.18
H 1.59 3.44 -2.09
H -1.12 3.08 -2.01

Bonds of each atom but hydrogen, with their lengths:
C1: O2 1.44, H11 1.09, H12 1.08, H13 1.08
O2: C1 1.44, C3 1.34
C3: O2 1.34, O4 1.21, C5 1.52
O4: C3 1.21
C5: C3 1.52, C6 1.48, H14 1.09, H15 1.08
C6: C5 1.48, C7 1.35, O10 1.36
C7: C6 1.35, C8 1.43, H16 1.08
C8: C7 1.43, C9 1.35, H17 1.09
C9: C8 1.35, O10 1.36, H18 1.08
O10: C6 1.36, C9 1.36

Double bond: C3=O4
Aromatic bonds: C6:C7, C6:O10, C7:C8, C8:C9, C9:O10

SMILES: COC(=O)Cc1ccco1


29
C13H16
C 2.87 -0.86 -2.46
C 1.58 -0.55 -2.42
C 0.65 -0.76 -1.25
C 1.30 -1.43 -0.12
C 1.83 -1.95 0.83
C 2.48 -2.59 1.97
C 0.05 0.58 -0.82
C -1.03 0.44 0.27
C -1.44 1.77 0.73
C -1.79 2.87 1.08
C -2.20 4.20 1.53
C -2.22 -0.33 -0.23
C -2.55 -1.54 0.21
H 3.36 -1.31 -1.61
H 3.46 -0.66 -3.34
H 1.10 -0.10 -3.29
H -0.17 -1.40 -1.58
H 2.35 -2.00 2.88
H 2.07 -3.58 2.14
H 3.55 -2.70 1.80
H 0.84 1.23 -0.45
H -0.39 1.07 -1.69
H -0.59 -0.10 1.11
H -3.23 4.19 1.89
H -1.56 4.55 2.34
H -2.14 4.92 0.71
H -2.81 0.15 -1.00
H -1.97 -2.04 0.97
H -3.41 -2.07 -0.19

Bonds of each atom but hydrogen, with their lengths:
C1: C2 1.33, H14 1.08, H15 1.08
C2: C1 1.33, C3 1.51, H16 1.09
C3: C2 1.51, C4 1.47, C7 1.53, H17 1.09
C4: C3 1.47, C5 1.21
C5: C4 1.21, C6 1.46
C6: C5 1.46, H18 1.09, H19 1.08, H20 1.09
C7: C3 1.53, C8 1.54, H21 1.09, H22 1.09
C8: C7 1.54, C9 1.47, C12 1.50, H23 1.09
C9: C8 1.47, C10 1.21
C10: C9 1.21, C11 1.46
C11: C10 1.46, H24 1.09, H25 1.09, H26 1.09
C12: C8 1.50, C13 1.33, H27 1.08
C13: C12 1.33, H28 1.08, H29 1.09

Double bonds: C1=C2, C12=C13
Triple bonds: C4#C5, C9#C10

C3 [C@@H]: H17, C4, C7 clockwise seen from C2
C8 [C@@H]: H23, C9, C12 clockwise seen from C7

SMILES: C=C[C@@H](C#CC)C[C@@H](C#CC)C=C


30
C12H13NO4
C 3.09 -2.58 -1.08
C 1.80 -2.27 -0.99
C 1.29 -1.05 -0.29
O 0.55 -0.30 -1.27
C 0.45 1.02 -1.03
O 0.91 1.59 -0.09
C -0.30 1.68 -2.17
O -0.81 2.94 -1.78
C -1.79 2.86 -0.85
C -2.22 4.22 -0.39
O -2.22 1.81 -0.45
C 0.42 -1.41 0.89
C -0.91 -1.02 1.00
C -1.62 -1.40 2.13
N -1.11 -2.12 3.14
C 0.17 -2.48 3.02
C 0.97 -2.16 1.93
H 3.85 -1.93 -0.66
H 3.42 -3.48 -1.58
H 1.04 -2.92 -1.42
H 2.13 -0.44 0.05
H -1.10 1.02 -2.51
H 0.39 1.87 -2.99
H -3.11 4.13 0.22
H -2.41 4.86 -1.25
H -1.41 4.66 0.19
H -1.39 -0.43 0.24
H -2.66 -1.11 2.24
H 0.58 -3.06 3.84
H 2.00 -2.49 1.90

Bonds of each atom but hydrogen, with their lengths:
C1: C2 1.33, H18 1.08, H19 1.08
C2: C1 1.33, C3 1.50, H20 1.09
C3: C2 1.50, O4 1.44, C12 1.51, H21 1.09
O4: C3 1.44, C5 1.35
C5: O4 1.35, O6 1.19, C7 1.52
O6: C5 1.19
C7: C5 1.52, O8 1.41, H22 1.09, H23 1.09
O8: C7 1.41, C9 1.35
C9: O8 1.35, C10 1.50, O11 1.20
C10: C9 1.50, H24 1.08, H25 1.09, H26 1.09
O11: C9 1.20
C12: C3 1.51, C13 1.39, C17 1.40
C13: C12 1.39, C14 1.39, H27 1.08
C14: C13 1.39, N15 1.34, H28 1.09
N15: C14 1.34, C16 1.34
C16: N15 1.34, C17 1.39, H29 1.08
C17: C12 1.40, C16 1.39, H30 1.08

Double bonds: C1=C2, C5=O6, C9=O11
Aromatic bonds: C12:C13, C12:C17, C13:C14, C14:N15, N15:C16, C16:C17

C3 [C@@H]: H21, O4, C12 clockwise seen from C2

SMILES: C=C[C@@H](OC(=O)COC(C)=O)c1ccncc1